Geometry and vibrations, computed (isolated molecules, Å, at the energy minimum)

CC[C@H]1CC[C@@H]1c1ccc(C#N)cc1, C13H15N:

29
CC[C@H]1CC[C@@H]1c1ccc(C#N)cc1 C13H15N
H 0.665 3.790 -0.054
C 1.646 -2.402 3.856
N 1.997 -2.839 4.870
H 0.784 0.038 -1.756
H -2.805 0.443 -2.521
C 0.362 -0.786 0.158
H -1.296 3.105 -1.438
H 0.180 2.446 -2.113
C -0.564 -1.165 1.134
H -1.258 0.758 -3.332
C 2.150 -1.488 1.639
C -0.151 -1.695 2.346
H -0.874 -1.984 3.095
H 1.096 2.100 0.201
C 1.212 -1.858 2.603
C 0.264 2.781 0.016
C -1.117 -0.982 -2.011
H -0.725 -1.636 -2.786
H -1.751 0.919 -0.322
H 3.203 -1.617 1.841
H -0.393 2.739 0.885
H -1.803 -1.546 -1.380
H -1.622 -1.044 0.947
C -1.724 0.374 -2.424
C 1.720 -0.959 0.431
C -0.089 -0.210 -1.146
H 2.451 -0.672 -0.314
C -0.489 2.392 -1.250
C -1.068 0.998 -1.173

Vibrational wavenumbers, cm⁻¹: 36, 47, 80, 96, 122, 160, 194, 204, 250, 288, 317, 376, 408, 420, 484, 512, 552, 563, 592, 655, 714, 739, 782, 805, 809, 853, 853, 912, 937, 957, 963, 978, 983, 990, 1030, 1039, 1065, 1117, 1135, 1150, 1168, 1198, 1223, 1224, 1233, 1251, 1254, 1263, 1270, 1310, 1312, 1331, 1342, 1382, 1409, 1418, 1448, 1489, 1493, 1507, 1510, 1511, 1548, 1610, 1659, 2279, 3019, 3030, 3036, 3044, 3058, 3062, 3066, 3108, 3118, 3118, 3131, 3180, 3182, 3207, 3208
Zero-point energy: 6.718 eV
Entropy at 298.15 K (vibrations below 60 cm^-1 counted as 60): 475.5 J/(mol K)
Rotational constants (GHz): 1.525, 0.348, 0.320

CC[C@H]1CC[C@@H]1c1ccc(N)cc1, C12H17N:

30
CC[C@H]1CC[C@@H]1c1ccc(N)cc1 C12H17N
H 0.207 -2.275 1.871
C 2.723 0.408 -1.811
C -1.754 -0.599 0.821
C 2.522 1.338 -0.793
H 4.133 -0.534 -2.924
H 0.667 -0.606 2.175
C -1.469 -0.963 2.260
H 0.170 -1.640 3.516
H -1.008 1.419 1.023
H -2.317 0.429 -1.552
H -1.695 -0.097 2.890
H -3.895 -0.656 0.069
H -2.712 1.936 -0.702
N 3.932 0.363 -2.514
H -3.519 0.599 1.267
C -2.381 0.908 -0.575
C 0.235 0.577 -0.480
H -2.147 -1.761 2.576
C 1.666 -0.434 -2.162
C -3.120 0.011 0.440
H 3.326 2.006 -0.513
C -0.024 -1.395 2.473
C -1.079 0.670 0.229
H 4.721 0.704 -1.990
H -1.539 -1.450 0.168
H 1.165 2.144 0.647
H 1.801 -1.157 -2.957
C 0.447 -0.346 -1.506
C 1.297 1.414 -0.142
H -0.353 -1.013 -1.802

Vibrational wavenumbers, cm⁻¹: 37, 53, 84, 114, 154, 187, 232, 252, 261, 296, 350, 391, 404, 417, 438, 530, 550, 606, 645, 652, 731, 740, 792, 808, 828, 837, 847, 914, 932, 946, 957, 969, 970, 982, 1028, 1034, 1063, 1088, 1130, 1142, 1151, 1168, 1198, 1221, 1235, 1251, 1252, 1260, 1269, 1303, 1310, 1317, 1341, 1354, 1384, 1411, 1417, 1472, 1488, 1492, 1506, 1509, 1512, 1560, 1632, 1657, 1675, 3015, 3024, 3033, 3036, 3053, 3056, 3061, 3107, 3112, 3112, 3125, 3162, 3163, 3179, 3182, 3564, 3666
Zero-point energy: 7.215 eV
Entropy at 298.15 K (vibrations below 60 cm^-1 counted as 60): 463.5 J/(mol K)
Rotational constants (GHz): 1.543, 0.444, 0.400

CN(C)[C@H]1CC[C@@H]1C1CCC1, C10H19N:

30
CN(C)[C@H]1CC[C@@H]1C1CCC1 C10H19N
H -2.141 -1.624 -0.246
C 1.305 -0.124 -2.049
H 0.972 0.633 -2.759
H 0.294 -1.540 -0.725
H 2.652 -0.178 -0.319
H -3.199 -0.529 -1.161
C 0.273 0.909 3.376
H 1.845 -0.908 -2.574
H 0.966 -0.790 1.522
H 2.387 0.976 2.540
C -1.356 -1.358 -2.796
H -1.276 -2.400 -2.448
H 0.562 0.069 4.006
H -0.595 -1.190 -3.555
H -2.335 -1.224 -3.254
H 2.483 1.469 -0.952
C 0.595 0.532 -0.114
H 1.270 2.218 1.936
H -1.246 1.294 1.858
C -0.663 0.453 2.238
H -0.052 1.732 4.007
C 1.975 0.517 -0.817
C 0.130 -0.529 -1.142
C -2.215 -0.624 -0.705
C 1.347 1.194 2.304
N -1.194 -0.406 -1.711
H -1.328 -0.390 2.417
C 0.592 0.226 1.360
H -2.127 0.121 0.082
H 0.077 1.473 -0.319

Vibrational wavenumbers, cm⁻¹: 58, 76, 101, 141, 166, 187, 239, 265, 287, 309, 346, 359, 412, 489, 514, 585, 660, 769, 784, 802, 874, 913, 928, 937, 943, 957, 968, 1005, 1008, 1052, 1061, 1073, 1104, 1120, 1128, 1139, 1177, 1200, 1207, 1222, 1231, 1248, 1257, 1259, 1261, 1262, 1266, 1278, 1290, 1293, 1319, 1330, 1379, 1420, 1440, 1469, 1482, 1484, 1490, 1492, 1501, 1506, 1507, 1516, 1519, 2896, 2930, 2936, 3023, 3042, 3047, 3052, 3057, 3064, 3066, 3078, 3083, 3110, 3113, 3116, 3126, 3130, 3130, 3140
Zero-point energy: 7.514 eV
Entropy at 298.15 K (vibrations below 60 cm^-1 counted as 60): 441.2 J/(mol K)
Rotational constants (GHz): 1.867, 0.709, 0.540

CN(C)[C@H]1CC[C@H]1F, C6H12FN:

20
CN(C)[C@H]1CC[C@H]1F C6H12FN
H 1.914 1.034 1.012
C -0.915 -0.835 -1.185
H -0.175 0.982 -2.131
H -1.899 -0.409 -1.024
H 0.323 -1.466 0.607
C 1.003 0.889 1.580
N -0.116 0.601 0.689
H 0.787 1.800 2.136
C -1.316 0.458 1.499
H -1.223 -0.361 2.229
H 1.588 -1.411 -1.464
H -1.014 -1.890 -1.432
F 2.180 0.460 -1.099
C 1.148 -0.444 -1.220
H -1.486 1.384 2.046
H 0.082 -0.432 -3.195
H 1.159 0.074 2.304
H -2.187 0.267 0.878
C 0.134 -0.614 -0.063
C 0.014 -0.087 -2.167

Vibrational wavenumbers, cm⁻¹: 81, 136, 204, 243, 251, 304, 346, 389, 429, 464, 604, 658, 750, 815, 923, 937, 978, 990, 1054, 1067, 1120, 1124, 1132, 1158, 1192, 1209, 1238, 1257, 1268, 1293, 1307, 1325, 1384, 1402, 1443, 1472, 1481, 1498, 1500, 1503, 1515, 1523, 2938, 2941, 2948, 3076, 3088, 3091, 3092, 3094, 3141, 3153, 3163, 3176
Zero-point energy: 4.827 eV
Entropy at 298.15 K (vibrations below 60 cm^-1 counted as 60): 370.0 J/(mol K)
Rotational constants (GHz): 2.886, 1.860, 1.271